Computed interaction energies of CC(=O)C#[N+][O-] and hydrogen fluoride, F, O···H (gas phase, molecules kept rigid in the shapes that they have in contact, zero with the same shapes far apart, from a machine-learned potential, ±0.4 kJ/mol)

distance (Å)  interaction energy (kJ/mol)
1.33          -4
1.53          -30
1.73          -36
1.93          -33
2.13          -28
2.43          -20
2.73          -14
3.23          -8
3.73          -4
4.73          -1
5.73          -1
7.73          0